# Heats of reaction (computed, isolated molecules, 298.15 K, machine-learned potential, ±0.03 eV)

reaction: ΔH (eV) | ΔG (eV)
- CP(C)c1nc2cc([N+](=O)[O-])cnc2o1 + chlorine (ClCl) -> CP(C)c1nc2cc([N+](=O)[O-])c(Cl)nc2o1 + hydrogen chloride (Cl): -0.983 | -0.961
- CP(C)c1nc2cc([N+](=O)[O-])cnc2o1 + chlorine (ClCl) -> CP(C)c1nc2c(Cl)c([N+](=O)[O-])cnc2o1 + hydrogen chloride (Cl): -0.934 | -0.909
- CC(C#N)c1ccc(C(F)(F)F)cc1 + chlorine (ClCl) -> CC(Cl)(C#N)c1ccc(C(F)(F)F)cc1 + hydrogen chloride (Cl): -1.066 | -1.023
- CC(C#N)c1ccc(C(F)(F)F)cc1 + nitric acid (O[N+](=O)[O-]) -> CC(C#N)c1ccc(C(F)(F)F)c([N+](=O)[O-])c1 + water (O): -0.926 | -0.846
- Fc1c[nH]c2cc(S)ccc12 + chlorine (ClCl) -> Fc1c(Cl)[nH]c2cc(S)ccc12 + hydrogen chloride (Cl): -1.123 | -1.115
- Fc1c[nH]c2cc(S)ccc12 + nitric acid (O[N+](=O)[O-]) -> O=[N+]([O-])c1cc2c(F)c[nH]c2cc1S + water (O): -1.188 | -1.098
- CCCOC(=O)OCCC + methane (C) -> propane (CCC) + CCCOC(=O)OC: 0.239 | 0.159
- CCCOC(=O)OCCC + chlorine (ClCl) -> CCCOC(=O)OC(Cl)CC + hydrogen chloride (Cl): -1.349 | -1.313
- COCc1cnc[nH]1 + chlorine (ClCl) -> COC(Cl)c1cnc[nH]1 + hydrogen chloride (Cl): -1.410 | -1.382
- COCc1cnc[nH]1 + chlorine (ClCl) -> COCc1cnc(Cl)[nH]1 + hydrogen chloride (Cl): -1.192 | -1.168
- N#CC1(C(F)(F)F)CN(C=NO)C(S)(C(=O)O)C1 + methanol (CO) -> COC(=O)C1(S)CC(C#N)(C(F)(F)F)CN1C=NO + water (O): -0.280 | -0.221
- N#CC1(C(F)(F)F)CN(C=NO)C(S)(C(=O)O)C1 -> N#CC1(C(F)(F)F)CC(S)N(C=NO)C1 + carbon dioxide (O=C=O): -0.451 | -0.922
- C=Cc1ccccc1C(C)(C)C + methane (C) -> C=Cc1ccccc1C + isobutane (CC(C)C): -0.081 | -0.198
- C=Cc1ccccc1C(C)(C)C + chlorine (ClCl) -> C=Cc1ccccc1C(C)(C)CCl + hydrogen chloride (Cl): -1.253 | -1.224
- Cc1nccc(C(=O)O)n1 + methanol (CO) -> COC(=O)c1ccnc(C)n1 + water (O): -0.090 | -0.051
- Cc1nccc(C(=O)O)n1 + nitric acid (O[N+](=O)[O-]) -> Cc1nc(C(=O)O)cc([N+](=O)[O-])n1 + water (O): -1.068 | -1.013